# Bonds broken and formed, computed (isolated molecules, 298.15 K, bond dissociation enthalpies in kJ/mol, ±1.8 kJ/mol)

NC(Cl)CO + F (hydrogen fluoride) -> OCF + NCCl
Broken: C-C in NC(Cl)CO 362, F-H in F (hydrogen fluoride) 570
Formed: C-F in OCF 488, C-H in NCCl 402
ΔH = 932 - 890 = 42 kJ/mol